Conformers of C=C(/C=C\c1ccncc1)CC, computed (gas phase, atoms numbered as in the SMILES, hydrogens last, from a machine-learned potential, ±0.004 eV):

| conformer | shape | ΔE (eV) |
| --- | --- | --- |
| 1 | C1-C2-C3-C4 -47°; C3-C4-C5-C6 -43°; C1-C2-C11-C12 116° | 0.000 |
| 2 | C1-C2-C3-C4 161°; C3-C4-C5-C6 -52°; C1-C2-C11-C12 116° | 0.003 |
| 3 | C1-C2-C3-C4 -50°; C3-C4-C5-C6 -41°; C1-C2-C11-C12 -1° | 0.012 |
| 4 | C1-C2-C3-C4 -180°; C3-C4-C5-C6 -92°; C1-C2-C11-C12 0° | 0.023 |
| 5 | C1-C2-C3-C4 -48°; C3-C4-C5-C6 140°; C1-C2-C11-C12 -110° | 0.035 |